Enthalpies of homolysis (computed, gas phase, 298.15 K, from a machine-learned potential, ±0.02 eV)

C#CC=C(C)c1ccc(OC)cc1:

bond: radicals formed | enthalpy of homolysis (eV)
- C-O: C#CC=C(C)c1ccc([O])cc1 + methyl radical, [CH3] | 2.689
- C-H: C#CC=C([CH2])c1ccc(OC)cc1 + hydrogen atom, [H] | 3.694
- C-C: C#CC=[C]c1ccc(OC)cc1 + methyl radical, [CH3] | 4.207
- C-H: C#CC=C(C)c1ccc(O[CH2])cc1 + hydrogen atom, [H] | 4.236
- C-H: C#C[C]=C(C)c1ccc(OC)cc1 + hydrogen atom, [H] | 4.407
- C-O: C#CC=C(C)c1cc[c]cc1 + methoxy radical, C[O] | 4.430
- C-H: C#CC=C(C)c1[c]cc(OC)cc1 + hydrogen atom, [H] | 4.825
- C-H: C#CC=C(C)c1c[c]c(OC)cc1 + hydrogen atom, [H] | 4.876
- C-C: C#CC=[C]C + COc1cc[c]cc1 | 5.044
- C-H: [C]#CC=C(C)c1ccc(OC)cc1 + hydrogen atom, [H] | 5.438
- C-C: [C]#C + [CH]=C(C)c1ccc(OC)cc1 | 6.069

C#CCC(C)=CC1CO1:

- C-H: C#C[CH]C(C)=CC1CO1 + hydrogen atom, [H] | 3.421
- C-C: C#C[CH2] + C[C]=CC1CO1 | 3.761
- C-H: C#CCC([CH2])=CC1CO1 + hydrogen atom, [H] | 3.825
- C-H: C#CCC(C)=C[C]1CO1 + hydrogen atom, [H] | 4.022
- C-C: C#CC[C]=CC1CO1 + methyl radical, [CH3] | 4.352
- C-H: C#CCC(C)=CC1[CH]O1 + hydrogen atom, [H] | 4.468
- C-C: [CH]=C(C)CC#C + [CH]1CO1 | 4.681
- C-H: C#CCC(C)=[C]C1CO1 + hydrogen atom, [H] | 4.739
- C-C: [C]#C + [CH2]C(C)=CC1CO1 | 4.767
- C-H: [C]#CCC(C)=CC1CO1 + hydrogen atom, [H] | 5.787

C#CCC(C)=CCN:

- C-N: C#CCC(C)=C[CH2] + amino radical, [NH2] | 3.034
- C-H: C#CCC(C)=C[CH]N + hydrogen atom, [H] | 3.402
- C-H: C#C[CH]C(C)=CCN + hydrogen atom, [H] | 3.439
- C-C: C#C[CH2] + C[C]=CCN | 3.741
- C-H: C#CCC([CH2])=CCN + hydrogen atom, [H] | 3.833
- C-C: [CH]=C(C)CC#C + [CH2]N | 4.038
- C-C: C#CC[C]=CCN + methyl radical, [CH3] | 4.315
- N-H: C#CCC(C)=CC[NH] + hydrogen atom, [H] | 4.357
- C-H: C#CCC(C)=[C]CN + hydrogen atom, [H] | 4.711
- C-C: [C]#C + [CH2]C(C)=CCN | 4.803
- C-H: [C]#CCC(C)=CCN + hydrogen atom, [H] | 5.780

C#CCC(C)=Cc1ccc(OC)cc1:

- C-O: C#CCC(C)=Cc1ccc([O])cc1 + methyl radical, [CH3] | 2.708
- C-H: C#C[CH]C(C)=Cc1ccc(OC)cc1 + hydrogen atom, [H] | 3.325
- C-H: C#CCC([CH2])=Cc1ccc(OC)cc1 + hydrogen atom, [H] | 3.714
- C-C: C#C[CH2] + C[C]=Cc1ccc(OC)cc1 | 3.736
- C-H: C#CCC(C)=Cc1ccc(O[CH2])cc1 + hydrogen atom, [H] | 4.227
- C-C: C#CC[C]=Cc1ccc(OC)cc1 + methyl radical, [CH3] | 4.313
- C-O: C#CCC(C)=Cc1cc[c]cc1 + methoxy radical, C[O] | 4.421
- C-H: C#CCC(C)=[C]c1ccc(OC)cc1 + hydrogen atom, [H] | 4.480
- C-C: [C]#C + [CH2]C(C)=Cc1ccc(OC)cc1 | 4.721
- C-H: C#CCC(C)=Cc1c[c]c(OC)cc1 + hydrogen atom, [H] | 4.874
- C-H: C#CCC(C)=Cc1[c]cc(OC)cc1 + hydrogen atom, [H] | 4.884
- C-C: [CH]=C(C)CC#C + COc1cc[c]cc1 | 5.088
- C-H: [C]#CCC(C)=Cc1ccc(OC)cc1 + hydrogen atom, [H] | 5.774

C=C(C)Br:

- C-Br: C=[C]C + bromine atom, [Br] | 3.427
- C-H: [CH2]C(=C)Br + hydrogen atom, [H] | 3.873
- C-C: C=[C]Br + methyl radical, [CH3] | 4.381
- C-H: [CH]=C(C)Br + hydrogen atom, [H] | 4.776

C=C(C)C#CC:

- C-H: [CH2]C#CC(=C)C + hydrogen atom, [H] | 3.814
- C-H: [CH2]C(=C)C#CC + hydrogen atom, [H] | 3.868
- C-C: C=[C]C#CC + methyl radical, [CH3] | 3.975
- C-H: [CH]=C(C)C#CC + hydrogen atom, [H] | 4.898
- C-C: [C]#CC(=C)C + methyl radical, [CH3] | 5.349
- C-C: C=[C]C + [C]#CC | 5.846